Calculated enthalpies of isomers (gas phase, 298.15 K)

C13H17BN2O6S (±0.3 kcal/mol)

isomer: ΔH relative to the lowest isomer listed (kcal/mol)
O=C(O)c1scc(/C(=N/O)NC[C@]23CCO[C@H]2CC3)c1B(O)O: 0.0
O=C(O)c1scc(/C(=N\O)NC[C@]23CCO[C@H]2CC3)c1B(O)O: 0.4

C8H9FO2 (±0.2 kcal/mol)

C#CC[C@H]1COC(=O)[C@@H]1CF: 0.0
C#CC[C@H]1COC(=O)[C@H]1CF: 1.1

C5H12BFN2O2 (±0.2 kcal/mol)

OB(O)[C@H]1CNCN[C@H](F)C1: 0.0
OB(O)[C@H]1CNCN[C@@H](F)C1: 4.2

C8H8BrNO2 (±0.5 kcal/mol)

O=C(CBr)Nc1cccc(O)c1: 0.0
O=C(O)CNc1cccc(Br)c1: 0.6
NCOC(=O)c1cccc(Br)c1: 2.8
CNc1cccc(C(=O)O)c1Br: 3.1
NC(=O)c1cccc(OCBr)c1: 5.6
O/N=C(/CBr)Oc1ccccc1: 55.6
C[C@H](Br)c1ccc([N+](=O)[O-])cc1: 67.8
O=[N+]([O-])c1ccc(CCBr)cc1: 68.9